# Enthalpies of isomers of C17H20ClN3O2 (computed, gas phase, 298.15 K, machine-learned potential, ±0.3 kcal/mol)

isomer	enthalpy above the lowest of these (kcal/mol)
C#Cc1c(CCO)cccc1[C@H](Cl)C[C@@H](CC)n1ncnc1O	0.0
C#Cc1c(CCO)cccc1[C@H](Cl)C[C@H](CC)n1ncnc1O	1.8